Bonds broken and formed, calculated (gas phase, 298.15 K, bond dissociation enthalpies in kJ/mol, machine-learned potential, ±2 kJ/mol)

CC(=O)Nc1ncon1 + hydrogen peroxide (OO) → methanol (CO) + O=C(O)Nc1ncon1; broken C-C in CC(=O)Nc1ncon1 380, O-O in hydrogen peroxide (OO) 210; formed C-O in methanol (CO) 384, C-O in O=C(O)Nc1ncon1 460; ΔH 590 - 844 = -254 kJ/mol